Geometry and vibrations of NC/C=C\C=C\Cc1ccccc1, C12H15N, calculated (gas phase, Å, at the energy minimum)

28
NC/C=C\C=C\Cc1ccccc1
H 0.318 1.020 3.409
H -0.153 -3.104 1.357
C 1.195 2.882 0.590
C -0.750 -2.237 1.062
C -0.354 -1.064 1.916
H 1.684 -2.271 -2.913
C 0.106 0.111 1.463
H -2.319 -0.760 -3.071
H -0.539 3.937 0.358
H 2.257 3.116 0.491
H -1.788 -2.498 1.289
H 1.135 3.143 2.756
H -0.183 -1.286 -4.208
C 0.596 -2.292 -1.065
H 0.215 0.252 0.395
H 1.415 -2.719 -0.501
C -0.602 -2.001 -0.415
C 0.749 -2.037 -2.424
H 0.681 4.502 -0.555
H 0.971 2.096 -0.135
C -0.299 -1.483 -3.151
C 0.460 1.208 2.350
N 0.455 4.126 0.356
C 0.933 2.409 1.984
C -1.646 -1.445 -1.153
H -0.459 -1.205 2.987
H -2.580 -1.211 -0.658
C -1.498 -1.188 -2.512

Harmonic vibrations (cm^-1): 27, 34, 39, 55, 132, 153, 176, 245, 265, 315, 331, 339, 411, 462, 502, 503, 617, 629, 648, 712, 741, 770, 822, 828, 852, 860, 912, 931, 956, 979, 987, 1000, 1005, 1018, 1020, 1032, 1051, 1085, 1099, 1158, 1171, 1180, 1198, 1201, 1232, 1251, 1286, 1319, 1334, 1344, 1362, 1367, 1403, 1455, 1483, 1488, 1514, 1534, 1633, 1654, 1655, 1664, 1712, 3021, 3022, 3055, 3059, 3135, 3143, 3170, 3170, 3171, 3179, 3185, 3195, 3206, 3501, 3590
Zero-point energy: 633.7 kJ/mol
Entropy at 298.15 K (vibrations below 60 cm^-1 counted as 60): 475.7 J/(mol K)
Rotational constants (GHz): 1.086, 0.432, 0.353